Computed tautomers (isolated molecules, 298.15 K, from a machine-learned potential, ±0.5 kcal/mol):

tautomer A,tautomer B,ΔH (A to B) (kcal/mol),ΔG (A to B) (kcal/mol),B at equilibrium (%)
CC(C)C=C(O)N(C)CBr,CC(C)CC(=O)N(C)CBr,-21.6,-21.9,>99
CC(C)C=C(O)N(C)CC#N,CC(C)CC(=O)N(C)CC#N,-23.3,-23.7,>99
CC(C)C=C(O)N(C)CC(C)(C)C,CC(C)CC(=O)N(C)CC(C)(C)C,-24.9,-25.2,>99